# Bond lengths and angles (computed, gas phase, atoms numbered as in the SMILES, hydrogens last)

## CN(C)[C@]1(OC(F)(F)F)[C@H](CO)OC[C@H](O)[C@@]1(F)S

bond: length (Å)
C1-N2: 1.464
N2-C3: 1.458
N2-C4: 1.432
C4-O5: 1.446
O5-C6: 1.345
C6-F7: 1.338
C6-F8: 1.329
C6-F9: 1.324
C4-C10: 1.551
C10-C11: 1.520
C11-O12: 1.414
C10-O13: 1.418
O13-C14: 1.417
C14-C15: 1.534
C15-O16: 1.410
C15-C17: 1.531
C17-F18: 1.396
C17-S19: 1.805
C17-C4: 1.588

angle: value (degrees)
C1-N2-C3: 109.7
C1-N2-C4: 118.1
C3-N2-C4: 116.6
N2-C4-O5: 109.3
N2-C4-C10: 113.0
N2-C4-C17: 115.6
O5-C4-C10: 109.6
O5-C4-C17: 101.1
C10-C4-C17: 107.6
C4-O5-C6: 124.9
O5-C6-F7: 112.6
O5-C6-F8: 114.5
O5-C6-F9: 106.7
F7-C6-F8: 107.1

## CN(C)[C@]1(OC(F)(F)F)C[C@H]1C(N)=O

bond: length (Å)
C1-N2: 1.454
N2-C3: 1.455
N2-C4: 1.408
C4-O5: 1.437
O5-C6: 1.344
C6-F7: 1.338
C6-F8: 1.326
C6-F9: 1.329
C4-C10: 1.483
C10-C11: 1.512
C11-C12: 1.498
C12-N13: 1.364
C12=O14: 1.213
C11-C4: 1.506

angle: value (degrees)
C1-N2-C3: 111.9
C1-N2-C4: 112.9
C3-N2-C4: 115.5
N2-C4-O5: 115.4
N2-C4-C10: 119.0
N2-C4-C11: 115.4
O5-C4-C10: 119.8
O5-C4-C11: 114.8
C10-C4-C11: 60.7
C4-O5-C6: 119.5
O5-C6-F7: 113.0
O5-C6-F8: 107.8
O5-C6-F9: 113.1
F7-C6-F8: 108.1

## CN(C)[C@]1(OC(F)(F)F)CCN[C@H](CCN)C1

bond: length (Å)
C1-N2: 1.456
N2-C3: 1.455
N2-C4: 1.416
C4-O5: 1.525
O5-C6: 1.321
C6-F7: 1.331
C6-F8: 1.346
C6-F9: 1.345
C4-C10: 1.527
C10-C11: 1.518
C11-N12: 1.456
N12-C13: 1.462
C13-C14: 1.528
C14-C15: 1.523
C15-N16: 1.462
C13-C17: 1.524
C17-C4: 1.531

angle: value (degrees)
C1-N2-C3: 111.9
C1-N2-C4: 119.4
C3-N2-C4: 117.5
N2-C4-O5: 114.4
N2-C4-C10: 112.1
N2-C4-C17: 111.6
O5-C4-C10: 109.0
O5-C4-C17: 99.7
C10-C4-C17: 109.3
C4-O5-C6: 124.7
O5-C6-F7: 108.5
O5-C6-F8: 113.7
O5-C6-F9: 114.5
F7-C6-F8: 106.7